**Electron affinities of radicals, calculated (gas phase, 298.15 K, machine-learned potential, ±0.5 kcal/mol)**

radical: anion | electron affinity (kcal/mol)
NC(=O)[C]1CCN(C(=O)O)C1: NC(=O)[C-]1CCN(C(=O)O)C1 | 41.0
[NH]C(=O)C1CCN(C(=O)O)C1: [NH-]C(=O)C1CCN(C(=O)O)C1 | 75.9
NC(=O)C1CCN(C([O])=O)C1: NC(=O)C1CCN(C(=O)[O-])C1 | 85.5